**Conformers of COC(=O)c1snc(O)c1C#N, calculated (gas phase, atoms numbered as in the SMILES, hydrogens last, ±0.004 eV)**

{"conformer": "1", "shape": "C1-O2-C3-O4 0°; O2-C3-C5-S6 180°; N7-C8-O9-H16 0°", "relative_energy_ev": 0.000}
{"conformer": "2", "shape": "C1-O2-C3-O4 0°; O2-C3-C5-S6 -1°; N7-C8-O9-H16 0°", "relative_energy_ev": 0.025}
{"conformer": "3", "shape": "C1-O2-C3-O4 0°; O2-C3-C5-S6 180°; N7-C8-O9-H16 -180°", "relative_energy_ev": 0.078}
{"conformer": "4", "shape": "C1-O2-C3-O4 0°; O2-C3-C5-S6 0°; N7-C8-O9-H16 180°", "relative_energy_ev": 0.086}

16
COC(=O)c1snc(O)c1C#N conformer 1, 0.000 eV
C -1.197 -1.755 -2.270
O -0.583 -1.083 -1.157
C -0.754 0.233 -1.143
O -1.362 0.871 -1.966
C -0.101 0.863 0.026
S -0.200 2.546 0.225
N 0.676 2.580 1.618
C 1.041 1.366 1.939
O 1.765 1.103 3.030
C 0.626 0.318 1.062
C 0.943 -1.052 1.273
N 1.222 -2.157 1.480
H -0.776 -1.388 -3.201
H -2.269 -1.580 -2.262
H -0.972 -2.805 -2.127
H 1.939 1.940 3.475

16
COC(=O)c1snc(O)c1C#N conformer 2, 0.025 eV
C 1.292 2.769 -1.416
O 0.992 1.832 -0.370
C 0.275 0.774 -0.764
O -0.113 0.576 -1.882
C 0.021 -0.131 0.380
S 0.596 0.162 1.953
N -0.056 -1.201 2.605
C -0.692 -1.870 1.677
O -1.318 -3.022 1.932
C -0.689 -1.309 0.365
C -1.336 -1.911 -0.750
N -1.879 -2.447 -1.621
H 1.880 3.547 -0.944
H 1.856 2.279 -2.204
H 0.372 3.173 -1.828
H -1.200 -3.220 2.867

16
COC(=O)c1snc(O)c1C#N conformer 3, 0.078 eV
C 2.627 1.509 -0.286
O 1.339 0.873 -0.231
C 1.264 -0.150 0.615
O 2.164 -0.555 1.307
C -0.083 -0.759 0.615
S -0.423 -2.092 1.607
N -1.987 -2.248 1.140
C -2.278 -1.329 0.256
O -3.512 -1.281 -0.256
C -1.218 -0.433 -0.093
C -1.408 0.608 -1.041
N -1.700 1.409 -1.826
H 2.515 2.318 -0.996
H 3.376 0.798 -0.619
H 2.896 1.886 0.697
H -3.572 -0.556 -0.889

16
COC(=O)c1snc(O)c1C#N conformer 4, 0.086 eV
C 0.882 -2.569 -1.986
O 0.159 -1.378 -1.634
C 0.444 -0.895 -0.422
O 1.226 -1.375 0.354
C -0.337 0.331 -0.152
S -1.442 1.029 -1.236
N -1.860 2.281 -0.262
C -1.198 2.201 0.865
O -1.390 3.132 1.804
C -0.300 1.095 0.992
C 0.476 0.897 2.165
N 1.033 0.876 3.182
H 0.538 -2.829 -2.979
H 0.660 -3.361 -1.277
H 1.949 -2.369 -1.984
H -0.839 2.935 2.570